Calculated conformers of C=COc1ccc(C(=O)O[C@@H]2C[C@H](O)[C@H]2C)nn1 (gas phase, atoms numbered as in the SMILES, hydrogens last, ±0.4 kJ/mol):

conformer: shape, energy above the lowest (kJ/mol)
- 1: C1-C2-O3-C4 -177°; C2-O3-C4-C5 -178°; C6-C7-C8-O9 1°; C7-C8-O10-C11 180°; C8-O10-C11-C12 -75°, 0.00
- 2: C1-C2-O3-C4 -177°; C2-O3-C4-C5 -179°; C6-C7-C8-O9 1°; C7-C8-O10-C11 178°; C8-O10-C11-C12 -76°, 0.00
- 3: C1-C2-O3-C4 179°; C2-O3-C4-C5 180°; C6-C7-C8-O9 -1°; C7-C8-O10-C11 -180°; C8-O10-C11-C12 -176°, 0.07
- 4: C1-C2-O3-C4 -179°; C2-O3-C4-C5 -179°; C6-C7-C8-O9 -178°; C7-C8-O10-C11 179°; C8-O10-C11-C12 -75°, 6.90
- 5: C1-C2-O3-C4 178°; C2-O3-C4-C5 179°; C6-C7-C8-O9 -11°; C7-C8-O10-C11 172°; C8-O10-C11-C12 -80°, 7.31